## Proton affinity by substituent, computed (gas phase, 298.15 K, ±1.9 kJ/mol)

substituent: molecule | product | proton affinity (kJ/mol)
trifluoromethyl: CCC(O)CC(F)(F)F | CCC([OH2+])CC(F)(F)F | 780
4-nitrophenyl: CCC(O)Cc1ccc([N+](=O)[O-])cc1 | CCC([OH2+])Cc1ccc([N+](=O)[O-])cc1 | 795
H: CCC(C)O | CCC(C)[OH2+] | 803
mercapto: CCC(O)CS | CCC([OH2+])CS | 814
phenyl: CCC(O)Cc1ccccc1 | CCC([OH2+])Cc1ccccc1 | 832
methylthio: CCC(O)CSC | CCC([OH2+])CSC | 832
4-methylphenyl: CCC(O)Cc1ccc(C)cc1 | CCC([OH2+])Cc1ccc(C)cc1 | 838
propargyl: C#CCCC(O)CC | C#CCCC([OH2+])CC | 840